Relaxed molecules: calculated positions (Å); atoms in the order of the SMILES, hydrogens last

24
C10H9FN2O2
O -0.753 -3.521 4.328
N 0.179 -2.754 4.128
O 1.223 -2.747 4.764
C 0.033 -1.773 3.050
C -1.141 -1.757 2.313
C -1.276 -0.828 1.293
C -0.239 0.064 1.015
N -0.395 1.032 0.007
C -0.032 0.729 -1.177
C -0.163 1.675 -2.272
C 0.225 1.357 -3.511
C 0.126 2.268 -4.683
F -0.418 3.483 -4.326
C 0.929 0.037 1.781
C 1.071 -0.889 2.801
H -1.926 -2.461 2.542
H -2.185 -0.782 0.710
H 0.391 -0.253 -1.412
H -0.584 2.645 -2.046
H 0.646 0.377 -3.713
H 1.113 2.453 -5.111
H -0.507 1.831 -5.458
H 1.716 0.747 1.571
H 1.966 -0.936 3.402

Bonds of each atom but hydrogen, with their lengths:
O1: N2 1.223
N2: O1 1.223, O3 1.222, C4 1.465
O3: N2 1.222
C4: N2 1.465, C5 1.386, C15 1.386
C5: C4 1.386, C6 1.386, H16 1.079
C6: C5 1.386, C7 1.396, H17 1.081
C7: C6 1.396, N8 1.406, C14 1.397
N8: C7 1.406, C9 1.275
C9: N8 1.275, C10 1.453, H18 1.095
C10: C9 1.453, C11 1.337, H19 1.081
C11: C10 1.337, C12 1.488, H20 1.086
C12: C11 1.488, F13 1.378, H21 1.092, H22 1.092
F13: C12 1.378
C14: C7 1.397, C15 1.385, H23 1.081
C15: C4 1.386, C14 1.385, H24 1.079

Double bonds: O1=N2, N8=C9, C10=C11
Aromatic bonds: C4:C5, C4:C15, C5:C6, C6:C7, C7:C14, C14:C15

SMILES: O=[N+]([O-])c1ccc(/N=C/C=C/CF)cc1

---

14
C4H5BF2O2
O -1.945 1.348 1.818
B -1.360 0.403 1.045
O -1.805 -0.880 1.072
C -0.169 0.785 0.127
C 0.880 1.447 -0.256
C 0.597 0.226 -1.062
C 1.379 -1.024 -0.844
F 2.132 -1.338 -1.926
F 0.515 -2.084 -0.661
H -2.663 0.985 2.342
H -1.304 -1.461 0.495
H 1.547 2.280 -0.127
H 0.173 0.300 -2.059
H 2.025 -0.986 0.034

Bonds of each atom but hydrogen, with their lengths:
O1: B2 1.354, H10 0.960
B2: O1 1.354, O3 1.358, C4 1.551
O3: B2 1.358, H11 0.960
C4: B2 1.551, C5 1.298, C6 1.521
C5: C4 1.298, C6 1.490, H12 1.075
C6: C4 1.521, C5 1.490, C7 1.490, H13 1.086
C7: C6 1.490, F8 1.355, F9 1.380, H14 1.091
F8: C7 1.355
F9: C7 1.380

Double bond: C4=C5

SMILES: OB(O)C1=C[C@H]1C(F)F

---

17
C7H7F2N
F 3.040 -1.801 0.477
C 2.165 -0.820 0.135
F 2.570 0.311 0.769
C 0.776 -1.202 0.587
C -0.253 -0.199 0.149
C -0.481 0.971 0.867
C -1.427 1.875 0.402
N -2.147 1.694 -0.709
C -1.921 0.571 -1.394
C -0.996 -0.393 -1.011
H 2.247 -0.648 -0.938
H 0.554 -2.182 0.168
H 0.804 -1.291 1.673
H 0.071 1.179 1.772
H -1.621 2.789 0.948
H -2.511 0.435 -2.290
H -0.870 -1.287 -1.606

Bonds of each atom but hydrogen, with their lengths:
F1: C2 1.358
C2: F1 1.358, F3 1.358, C4 1.510, H11 1.090
F3: C2 1.358
C4: C2 1.510, C5 1.502, H12 1.089, H13 1.090
C5: C4 1.502, C6 1.392, C10 1.391
C6: C5 1.392, C7 1.389, H14 1.080
C7: C6 1.389, N8 1.336, H15 1.082
N8: C7 1.336, C9 1.335
C9: N8 1.335, C10 1.390, H16 1.081
C10: C5 1.391, C9 1.390, H17 1.081

Aromatic bonds: C5:C6, C5:C10, C6:C7, C7:N8, N8:C9, C9:C10

SMILES: FC(F)Cc1ccncc1